Relaxed molecules, computed positions (Å). Atoms in the order of the SMILES, hydrogens last

NCC(=O)/C=C\[C@@H](O)c1ccc(N)cc1

atom x y z
N1 2.332 -4.072 1.327
C2 1.753 -3.648 0.073
C3 1.470 -2.158 -0.057
O4 1.695 -1.395 0.863
C5 0.901 -1.741 -1.356
C6 0.764 -0.477 -1.782
C7 1.107 0.785 -1.050
O8 1.574 1.678 -2.060
C9 -0.119 1.323 -0.345
C10 -1.134 1.949 -1.069
C11 -2.268 2.431 -0.434
C12 -2.419 2.290 0.948
N13 -3.533 2.826 1.598
C14 -1.403 1.666 1.674
C15 -0.269 1.187 1.033
H16 3.228 -3.621 1.452
H17 1.759 -3.734 2.090
H18 2.404 -3.942 -0.754
H19 0.809 -4.173 -0.095
H20 0.602 -2.541 -2.021
H21 0.347 -0.304 -2.768
H22 1.884 0.592 -0.311
H23 1.682 2.540 -1.652
H24 -1.026 2.073 -2.138
H25 -3.042 2.925 -1.006
H26 -4.350 2.905 1.017
H27 -3.752 2.382 2.474
H28 -1.502 1.563 2.747
H29 0.506 0.693 1.602

NC(=O)/N=C/C=C\CO

atom x y z
N1 -2.849 -0.534 -0.566
C2 -2.129 0.595 -0.408
O3 -2.600 1.710 -0.366
N4 -0.727 0.280 -0.303
C5 0.022 1.301 -0.097
C6 1.466 1.216 0.066
C7 2.160 0.120 0.421
C8 1.574 -1.238 0.700
O9 1.079 -1.867 -0.466
H10 -3.846 -0.468 -0.642
H11 -2.394 -1.425 -0.568
H12 -0.437 2.289 -0.048
H13 2.000 2.146 -0.076
H14 3.233 0.227 0.519
H15 0.784 -1.139 1.451
H16 2.343 -1.892 1.104
H17 0.322 -1.319 -0.722